# Enthalpies of homolysis of FC(F)N1C=CNC=C1 (computed, isolated molecules, 298.15 K, machine-learned potential, ±0.5 kcal/mol)

| bond | radicals formed | enthalpy of homolysis (kcal/mol) |
| --- | --- | --- |
| C-N | F[CH]F + C1=CNC=C[N]1 | 58.0 |
| N-H | FC(F)N1C=C[N]C=C1 + hydrogen atom ([H]) | 66.1 |
| C-H | F[C](F)N1C=CNC=C1 + hydrogen atom ([H]) | 98.5 |
| C-H | FC(F)N1[C]=CNC=C1 + hydrogen atom ([H]) | 99.7 |
| C-H | FC(F)N1C=[C]NC=C1 + hydrogen atom ([H]) | 103.2 |
| C-F | fluorine atom ([F]) + F[CH]N1C=CNC=C1 | 117.9 |